Dissociation curves (calculated, gas phase, molecules kept rigid in the shapes that they have in contact, zero with the same shapes far apart, machine-learned potential, ±0.004 eV)

**C[C@@H](O)C(O)O and CC=O, O···O**

distance (Å): interaction energy (eV)
2.46: -0.134
2.66: -0.293
2.86: -0.327
3.06: -0.309
3.26: -0.272
3.56: -0.212
3.86: -0.162
4.36: -0.104
4.86: -0.069
5.86: -0.034
6.86: -0.019
8.86: -0.008

**S/C=C/[C@@H]1CO1 and CCl, C···Cl**

3.27: -0.076
3.47: -0.157
3.67: -0.175
3.87: -0.165
4.07: -0.145
4.37: -0.111
4.67: -0.083
5.17: -0.051
5.67: -0.033
6.67: -0.015
7.67: -0.008
9.67: -0.003